**Calculated reaction thermochemistry (gas phase, 298.15 K, from a machine-learned potential, ±3 kJ/mol)**

reaction: type | heat of reaction (kJ/mol) | Gibbs energy of reaction (kJ/mol)
O=C(CCF)ON=CO + methane, C = CCC(=O)ON=CO + fluoromethane, CF: exchange of groups with methane | 23.7 | 16.9